Reaction enthalpies from bond strengths (computed, gas phase, 298.15 K, bond dissociation enthalpies in kJ/mol, ±2 kJ/mol)

CC(=O)NCCc1cccc(Cl)c1 + Cl (hydrogen chloride) -> CC(=O)Cl (acetyl chloride) + NCCc1cccc(Cl)c1
Broken: C-N in CC(=O)NCCc1cccc(Cl)c1 407.9, Cl-H in Cl (hydrogen chloride) 431.1
Formed: C-Cl in CC(=O)Cl (acetyl chloride) 352.4, N-H in NCCc1cccc(Cl)c1 420.3
ΔH = 839.0 - 772.7 = 66.3 kJ/mol